Computed geometry of CSc1nc(Cl)c(C=O)o1, C5H4ClNO2S (gas phase, Å, at the energy minimum)

Rotational constants (GHz): 1.434, 0.674, 0.460

14
CSc1nc(Cl)c(C=O)o1
O 1.0785 -3.7346 0.0986
C 0.7280 -1.4476 0.5335
N 0.1250 0.7207 0.5207
C 0.8169 -0.2572 1.1887
H -1.8919 2.4665 -0.2476
H -0.4321 2.8511 -1.1893
C -1.4253 2.4162 -1.2258
C 1.2633 -2.7688 0.8047
C -0.3557 0.0853 -0.5121
Cl 1.6433 0.0674 2.6348
H 1.8643 -2.8195 1.7255
H -2.0357 2.9328 -1.9616
S -1.3363 0.7075 -1.7878
O -0.0423 -1.2199 -0.5823